# Geometry (calculated, gas phase, Å, at the energy minimum)

## O=C(CO)[C@@H](O)c1ccco1, C7H8O4

Rotational constants (GHz): 1.811, 0.800, 0.622

19
O=C(CO)[C@@H](O)c1ccco1 C7H8O4
C 1.4733 -1.2941 -0.7690
O -1.0719 1.3396 -1.7666
O -0.1008 -0.9683 -2.5054
C -1.6329 0.6980 1.0536
C -0.0180 0.8543 -0.9896
H -2.5874 0.6976 0.5604
H -2.0694 0.5661 3.2624
C 0.4127 -0.5176 -1.5031
C -0.0117 0.6877 2.5863
O 0.5802 0.7843 1.3608
H 0.6553 0.6785 3.4276
H 1.0852 -1.5347 0.2259
H -1.1847 0.7052 -2.4877
H 2.3435 -0.6491 -0.6209
C -1.3579 0.6347 2.4596
H 0.8611 1.5077 -1.0654
C -0.4270 0.7874 0.4448
H 1.2170 -2.5266 -2.2059
O 1.8334 -2.4506 -1.4677

## C=C(C)[C@@H](Br)CO, C5H9BrO

Rotational constants (GHz): 1.957, 1.368, 0.989

16
C=C(C)[C@@H](Br)CO C5H9BrO
H -1.1399 -1.4291 0.9158
H -1.5865 1.3375 0.2208
C 0.0086 -0.0316 -2.1482
H -0.0498 2.1912 0.2064
C -0.2638 -0.9233 1.3244
H 1.1478 -1.4186 2.5391
O 0.3499 -1.8368 2.2010
H 0.5188 -0.9313 -2.4636
H -0.5979 -0.0258 1.8506
H 1.0493 -1.4294 -0.2964
C -0.0251 0.3341 -0.8641
Br 2.2106 0.3906 0.9072
C -0.7200 1.5781 -0.3964
H -1.0615 2.1654 -1.2452
C 0.6297 -0.5372 0.1594
H -0.4703 0.5661 -2.9110

## C[Si](C)(C)[C@@H](Br)CO, C5H13BrOSi

Rotational constants (GHz): 1.436, 0.855, 0.679

21
C[Si](C)(C)[C@@H](Br)CO C5H13BrOSi
H -1.6644 -0.2749 -1.8913
H -0.9245 -1.7836 2.0765
H 1.5051 0.4173 -2.4668
H -1.1227 1.7545 1.8759
Br 0.8595 -2.1407 -1.6009
H -2.5211 0.8502 -0.8373
Si -0.5597 -0.0752 0.3148
H 0.4247 1.0363 2.3133
H -1.0265 1.3544 -1.6382
H 2.3896 0.8843 0.1537
H 1.5436 -1.3684 0.6424
C -1.5313 0.5184 -1.1560
O 1.7089 1.0059 -1.7336
C 2.1677 0.2004 -0.6673
H 3.0922 -0.3171 -0.9374
H -2.4489 -1.0635 1.5615
C 1.1279 -0.7928 -0.1865
H 0.3201 2.1518 0.9457
C -0.1953 1.3465 1.4705
C -1.4821 -1.4265 1.2094
H -1.6629 -2.2773 0.5518

## Cc1ccc([C@@H](Br)CO)cc1, C9H11BrO

Rotational constants (GHz): 1.663, 0.392, 0.359

22
Cc1ccc([C@@H](Br)CO)cc1 C9H11BrO
H 1.9696 1.6599 -3.3643
H -1.5966 -0.0181 2.5260
C -0.2979 -0.6080 0.2077
H -1.1531 -2.5841 3.5703
Br 0.1558 -3.1958 1.3595
H 0.5336 2.6705 -3.2324
C -0.5513 0.7428 -1.7814
C -0.9936 -0.9232 2.6059
H -1.8778 -1.8761 0.8991
H -2.0802 -0.5327 -0.9810
H 1.6282 -0.4751 1.1531
C 1.0055 -0.1252 0.3404
H 2.5293 1.1421 -0.4614
C -1.0686 -0.1661 -0.8630
C 0.7469 1.2275 -1.6547
H 0.0047 -0.6374 2.9492
O -1.6463 -1.7587 3.5298
C 1.3212 2.1833 -2.6611
H 1.9180 2.9529 -2.1740
C 1.5163 0.7787 -0.5783
H -1.1666 1.0754 -2.6070
C -0.8973 -1.5326 1.2175